Calculated torsional energies of Cc1ccc(-c2ccncn2)cc1 (gas phase, the rest relaxed at each angle, atoms numbered as in the SMILES, hydrogens last, ±0.004 eV):

C4-C5-C6-C7 angle (degrees): relative energy (eV)
0: 0.004
15: 0.000
30: 0.005
45: 0.040
60: 0.101
75: 0.165
90: 0.194
105: 0.163
120: 0.099
135: 0.039
150: 0.006
165: 0.000
180: 0.004
195: 0.000
210: 0.006
225: 0.039
240: 0.099
255: 0.163
270: 0.194
285: 0.165
300: 0.101
315: 0.040
330: 0.005
345: 0.000